## Effects of one substituent (calculated, gas phase, 298.15 K, ±0.03 eV)

### Bond dissociation enthalpy

| substituent | molecule | product | bond dissociation enthalpy (eV) |
| --- | --- | --- | --- |
| acetoxy | CC(=O)OCOc1cccc(S(C)(=O)=O)c1 | CC(=O)OC[O] + CS(=O)(=O)c1c[c]ccc1 | 4.354 |
| hydroxy | CS(=O)(=O)c1cccc(OCO)c1 | CS(=O)(=O)c1c[c]ccc1 + [O]CO | 4.369 |
| carbamoyl | CS(=O)(=O)c1cccc(OCC(N)=O)c1 | CS(=O)(=O)c1c[c]ccc1 + NC(=O)C[O] | 4.381 |
| formyl | CS(=O)(=O)c1cccc(OCC=O)c1 | CS(=O)(=O)c1c[c]ccc1 + [O]CC=O | 4.417 |
| trifluoromethyl | CS(=O)(=O)c1cccc(OCC(F)(F)F)c1 | CS(=O)(=O)c1c[c]ccc1 + [O]CC(F)(F)F | 4.424 |
| amino | CS(=O)(=O)c1cccc(OCN)c1 | CS(=O)(=O)c1c[c]ccc1 + NC[O] | 4.435 |
| tert-butyl | CC(C)(C)COc1cccc(S(C)(=O)=O)c1 | CC(C)(C)C[O] + CS(=O)(=O)c1c[c]ccc1 | 4.456 |
| H | COc1cccc(S(C)(=O)=O)c1 | C[O] + CS(=O)(=O)c1c[c]ccc1 | 4.461 |
| vinyl | C=CCOc1cccc(S(C)(=O)=O)c1 | C=CC[O] + CS(=O)(=O)c1c[c]ccc1 | 4.467 |
| methyl | CCOc1cccc(S(C)(=O)=O)c1 | CC[O] + CS(=O)(=O)c1c[c]ccc1 | 4.478 |
| phenyl | CS(=O)(=O)c1cccc(OCc2ccccc2)c1 | CS(=O)(=O)c1c[c]ccc1 + [O]Cc1ccccc1 | 4.503 |
| methoxycarbonyl | COC(=O)COc1cccc(S(C)(=O)=O)c1 | COC(=O)C[O] + CS(=O)(=O)c1c[c]ccc1 | 4.509 |

| substituent | molecule | product | bond dissociation enthalpy (eV) |
| --- | --- | --- | --- |
| carbamoyl | CSc1cccc(C(N)=O)c1 | CSc1cc[c]c(C(N)=O)c1 + [H] | 4.837 |
| tert-butyl | CSc1cccc(C(C)(C)C)c1 | CSc1cc[c]c(C(C)(C)C)c1 + [H] | 4.841 |
| H | CSc1ccccc1 | CSc1cc[c]cc1 + [H] | 4.877 |
| methylthio | CSc1cccc(SC)c1 | CSc1[c]ccc(SC)c1 + [H] | 4.896 |
| hydroxymethyl | CSc1cccc(CO)c1 | CSc1cc[c]c(CO)c1 + [H] | 4.918 |
| acetamido | CSc1cccc(NC(C)=O)c1 | CSc1cc[c]c(NC(C)=O)c1 + [H] | 4.932 |
| chloromethyl | CSc1cccc(CCl)c1 | CSc1cc[c]c(CCl)c1 + [H] | 4.938 |
| carboxy | CSc1cccc(C(=O)O)c1 | CSc1cc[c]c(C(=O)O)c1 + [H] | 4.967 |
| ethynyl | C#Cc1cccc(SC)c1 | C#Cc1[c]ccc(SC)c1 + [H] | 4.972 |

### Proton affinity

| substituent | molecule | product | proton affinity (eV) |
| --- | --- | --- | --- |
| trifluoromethoxy | O=C(COC(F)(F)F)Cc1cccs1 | [OH+]=C(COC(F)(F)F)Cc1cccs1 | 8.412 |
| chloro | O=C(CCl)Cc1cccs1 | [OH+]=C(CCl)Cc1cccs1 | 8.478 |
| H | CC(=O)Cc1cccs1 | CC(=[OH+])Cc1cccs1 | 8.805 |
| carboxy | O=C(O)CC(=O)Cc1cccs1 | O=C(O)CC(=[OH+])Cc1cccs1 | 8.921 |
| cyclopropyl | O=C(Cc1cccs1)CC1CC1 | [OH+]=C(Cc1cccs1)CC1CC1 | 8.935 |
| methylthio | CSCC(=O)Cc1cccs1 | CSCC(=[OH+])Cc1cccs1 | 8.964 |
| 4-aminophenyl | Nc1ccc(CC(=O)Cc2cccs2)cc1 | Nc1ccc(CC(=[OH+])Cc2cccs2)cc1 | 9.184 |
| trimethylsilyl | C[Si](C)(C)CC(=O)Cc1cccs1 | C[Si](C)(C)CC(=[OH+])Cc1cccs1 | 9.350 |